Computed isomers (isolated molecules, 298.15 K):

C11H14O2 (±0.6 kcal/mol)

isomer: enthalpy above the lowest of these (kcal/mol)
CC(=O)OCCc1cccc(C)c1: 0.0
COC(=O)CCc1ccc(C)cc1: 2.8
COC/C=C/c1cccc(CO)c1: 41.1

C14H22N4OSi (±0.3 kcal/mol)

C#C[C@@H](Cc1ncn[nH]1)[C@@H]([C@H]1C[C@H]1/C=N/O)[Si](C)(C)C: 0.0
C#C[C@@H](Cc1ncn[nH]1)[C@H]([C@@H]1C[C@@H]1/C=N\O)[Si](C)(C)C: 0.4
C#C[C@@H](Cc1ncn[nH]1)[C@H]([C@@H]1C[C@H]1/C=N/O)[Si](C)(C)C: 2.1
C#C[C@@H](Cc1ncn[nH]1)[C@@H]([C@@H]1C[C@@H]1/C=N\O)[Si](C)(C)C: 3.4

C12H15NO2 (±0.2 kcal/mol)

CC(=O)CC/C(Cc1ccccc1)=N/O: 0.0
CC(=O)CC/C(Cc1ccccc1)=N\O: 0.6

C8H16O (±0.4 kcal/mol)

C[C@@H]1CCC[C@@H](O)CC1: 0.0
C[C@@H]1CCCCC[C@H]1O: 0.3
C[C@@H]1CCCC[C@@H](O)C1: 0.3
CC(C)[C@@H]1CCCCO1: 1.6
CC(C)[C@@H]1C[C@H](C)CO1: 3.4
CC(C)[C@@H]1CO[C@H](C)C1: 3.5
CC[C@@H]1CO[C@H](CC)C1: 5.2
CCO[C@@H]1CCC[C@H]1C: 6.9
CC(C)(C)[C@@H]1CCOC1: 7.1
COC1CCCCCC1: 12.1
CC(C)OCC1CCC1: 26.1
COC1(C(C)C)CCC1: 26.1